Conformers of COC(=O)C[C@@H](Cl)C1CCC1, computed (gas phase, atoms numbered as in the SMILES, hydrogens last, ±0.1 kcal/mol)

conformer: shape, ΔE (kcal/mol)
- 1: C1-O2-C3-O4 0°; O2-C3-C5-C6 -138°; C3-C5-C6-Cl7 67°; C5-C6-C8-C9 70°, 0.00
- 2: C1-O2-C3-O4 -1°; O2-C3-C5-C6 139°; C3-C5-C6-Cl7 167°; C5-C6-C8-C9 71°, 0.34
- 3: C1-O2-C3-O4 -1°; O2-C3-C5-C6 162°; C3-C5-C6-Cl7 168°; C5-C6-C8-C9 -173°, 0.47
- 4: C1-O2-C3-O4 2°; O2-C3-C5-C6 48°; C3-C5-C6-Cl7 59°; C5-C6-C8-C9 173°, 0.52
- 5: C1-O2-C3-O4 -1°; O2-C3-C5-C6 -140°; C3-C5-C6-Cl7 67°; C5-C6-C8-C9 -63°, 0.66